Computed reaction enthalpies from bond strengths (gas phase, 298.15 K, bond dissociation enthalpies in kcal/mol, machine-learned potential, ±0.5 kcal/mol):

O=C1C=C(C2CC2)C(=O)O1 + CCl → CC1=CC(=O)OC1=O + ClC1CC1
Broken: C-C in O=C1C=C(C2CC2)C(=O)O1 122.6, C-Cl in CCl 83.6
Formed: C-C in CC1=CC(=O)OC1=O 113.3, C-Cl in ClC1CC1 91.7
ΔH = 206.2 - 205.0 = 1.2 kcal/mol

O=C1C=C(C2CCC2)C(=O)O1 + C → CC1CCC1 + O=C1C=CC(=O)O1
Broken: C-C in O=C1C=C(C2CCC2)C(=O)O1 113.8, C-H in C 104.7
Formed: C-C in CC1CCC1 90.5, C-H in O=C1C=CC(=O)O1 118.9
ΔH = 218.5 - 209.4 = 9.1 kcal/mol